Conformers (calculated, isolated molecules, atoms numbered as in the SMILES, hydrogens last, from a machine-learned potential, ±0.4 kJ/mol):

C=C[C@@H](S/C=C/C(F)(F)F)c1ccc(F)cc1:

| conformer | shape | ΔE (kJ/mol) |
| --- | --- | --- |
| 1 | C1-C2-C3-S4 114°; C2-C3-S4-C5 -59°; C3-S4-C5-C6 -163°; C5-C6-C7-F8 -2°; C2-C3-C11-C12 119° | 0.0 |
| 2 | C1-C2-C3-S4 108°; C2-C3-S4-C5 174°; C3-S4-C5-C6 161°; C5-C6-C7-F8 124°; C2-C3-C11-C12 117° | 2.7 |
| 3 | C1-C2-C3-S4 1°; C2-C3-S4-C5 71°; C3-S4-C5-C6 171°; C5-C6-C7-F8 -121°; C2-C3-C11-C12 -27° | 4.5 |
| 4 | C1-C2-C3-S4 -2°; C2-C3-S4-C5 -179°; C3-S4-C5-C6 -179°; C5-C6-C7-F8 122°; C2-C3-C11-C12 -59° | 5.4 |

C=C[C@@H](S/C=C\C(F)(F)F)c1ccc(F)cc1:

| conformer | shape | ΔE (kJ/mol) |
| --- | --- | --- |
| 1 | C1-C2-C3-S4 116°; C2-C3-S4-C5 -60°; C3-S4-C5-C6 -176°; C5-C6-C7-F8 118°; C2-C3-C11-C12 121° | 0.0 |
| 2 | C1-C2-C3-S4 109°; C2-C3-S4-C5 175°; C3-S4-C5-C6 174°; C5-C6-C7-F8 9°; C2-C3-C11-C12 112° | 2.4 |
| 3 | C1-C2-C3-S4 -5°; C2-C3-S4-C5 -68°; C3-S4-C5-C6 174°; C5-C6-C7-F8 132°; C2-C3-C11-C12 141° | 2.6 |
| 4 | C1-C2-C3-S4 -125°; C2-C3-S4-C5 -173°; C3-S4-C5-C6 -179°; C5-C6-C7-F8 64°; C2-C3-C11-C12 106° | 3.9 |

C=C[C@@H](S/C=C/C(F)(F)F)c1ccccc1:

| conformer | shape | ΔE (kJ/mol) |
| --- | --- | --- |
| 1 | C1-C2-C3-S4 114°; C2-C3-S4-C5 -59°; C3-S4-C5-C6 -164°; C5-C6-C7-F8 -3°; C2-C3-C11-C12 116° | 0.0 |
| 2 | C1-C2-C3-S4 109°; C2-C3-S4-C5 173°; C3-S4-C5-C6 161°; C5-C6-C7-F8 123°; C2-C3-C11-C12 119° | 2.2 |
| 3 | C1-C2-C3-S4 -125°; C2-C3-S4-C5 -170°; C3-S4-C5-C6 179°; C5-C6-C7-F8 122°; C2-C3-C11-C12 -73° | 2.3 |
| 4 | C1-C2-C3-S4 -2°; C2-C3-S4-C5 73°; C3-S4-C5-C6 -164°; C5-C6-C7-F8 117°; C2-C3-C11-C12 155° | 3.5 |
| 5 | C1-C2-C3-S4 1°; C2-C3-S4-C5 72°; C3-S4-C5-C6 172°; C5-C6-C7-F8 120°; C2-C3-C11-C12 155° | 4.4 |

C=C[C@@H](S/C=C\C(F)(F)F)c1ccccc1:

| conformer | shape | ΔE (kJ/mol) |
| --- | --- | --- |
| 1 | C1-C2-C3-S4 116°; C2-C3-S4-C5 -60°; C3-S4-C5-C6 -174°; C5-C6-C7-F8 -9°; C2-C3-C11-C12 118° | 0.0 |
| 2 | C1-C2-C3-S4 117°; C2-C3-S4-C5 -59°; C3-S4-C5-C6 -177°; C5-C6-C7-F8 -1°; C2-C3-C11-C12 117° | 0.1 |
| 3 | C1-C2-C3-S4 110°; C2-C3-S4-C5 174°; C3-S4-C5-C6 172°; C5-C6-C7-F8 13°; C2-C3-C11-C12 -65° | 2.2 |
| 4 | C1-C2-C3-S4 108°; C2-C3-S4-C5 174°; C3-S4-C5-C6 179°; C5-C6-C7-F8 -121°; C2-C3-C11-C12 110° | 2.2 |
| 5 | C1-C2-C3-S4 -6°; C2-C3-S4-C5 -67°; C3-S4-C5-C6 175°; C5-C6-C7-F8 -112°; C2-C3-C11-C12 130° | 3.1 |

C=C[C@@H](S/C=C/C(F)F)C(=C)C:

| conformer | shape | ΔE (kJ/mol) |
| --- | --- | --- |
| 1 | C1-C2-C3-S4 119°; C2-C3-S4-C5 -180°; C3-S4-C5-C6 166°; C5-C6-C7-F8 124°; C2-C3-C10-C11 128° | 0.0 |
| 2 | C1-C2-C3-S4 118°; C2-C3-S4-C5 74°; C3-S4-C5-C6 -163°; C5-C6-C7-F8 119°; C2-C3-C10-C11 -3° | 1.1 |
| 3 | C1-C2-C3-S4 -3°; C2-C3-S4-C5 -176°; C3-S4-C5-C6 179°; C5-C6-C7-F8 121°; C2-C3-C10-C11 119° | 1.6 |
| 4 | C1-C2-C3-S4 -141°; C2-C3-S4-C5 -173°; C3-S4-C5-C6 -178°; C5-C6-C7-F8 121°; C2-C3-C10-C11 112° | 1.8 |
| 5 | C1-C2-C3-S4 -2°; C2-C3-S4-C5 70°; C3-S4-C5-C6 -168°; C5-C6-C7-F8 -126°; C2-C3-C10-C11 -22° | 2.4 |

C=C[C@@H](S/C=C\C(F)F)C(N)=O:

| conformer | shape | ΔE (kJ/mol) |
| --- | --- | --- |
| 1 | C1-C2-C3-S4 109°; C2-C3-S4-C5 61°; C3-S4-C5-C6 -151°; C5-C6-C7-F8 144°; C2-C3-C10-N11 147° | 0.0 |
| 2 | C1-C2-C3-S4 110°; C2-C3-S4-C5 63°; C3-S4-C5-C6 -153°; C5-C6-C7-F8 -95°; C2-C3-C10-N11 147° | 0.1 |
| 3 | C1-C2-C3-S4 118°; C2-C3-S4-C5 177°; C3-S4-C5-C6 -174°; C5-C6-C7-F8 122°; C2-C3-C10-N11 -74° | 1.4 |
| 4 | C1-C2-C3-S4 2°; C2-C3-S4-C5 -172°; C3-S4-C5-C6 -159°; C5-C6-C7-F8 131°; C2-C3-C10-N11 -97° | 2.2 |
| 5 | C1-C2-C3-S4 111°; C2-C3-S4-C5 -66°; C3-S4-C5-C6 176°; C5-C6-C7-F8 -133°; C2-C3-C10-N11 -178° | 4.7 |